**Computed conformers (isolated molecules, atoms numbered as in the SMILES, hydrogens last, machine-learned potential, ±0.1 kcal/mol)**

CC(C)CN[C@H]1CCCCO1

{"conformer": "1", "shape": "C1-C2-C4-N5 -62°; C2-C4-N5-C6 -175°; C4-N5-C6-C7 -176°; N5 on C6 axial", "delta_e_kcal_per_mol": 0.00}
{"conformer": "2", "shape": "C1-C2-C4-N5 -64°; C2-C4-N5-C6 175°; C4-N5-C6-C7 166°; N5 on C6 axial", "delta_e_kcal_per_mol": 0.46}
{"conformer": "3", "shape": "C1-C2-C4-N5 64°; C2-C4-N5-C6 178°; C4-N5-C6-C7 72°; N5 on C6 axial", "delta_e_kcal_per_mol": 2.31}
{"conformer": "4", "shape": "C1-C2-C4-N5 81°; C2-C4-N5-C6 -73°; C4-N5-C6-C7 -46°; N5 on C6 equatorial", "delta_e_kcal_per_mol": 2.83}
{"conformer": "5", "shape": "C1-C2-C4-N5 -144°; C2-C4-N5-C6 -67°; C4-N5-C6-C7 -173°; N5 on C6 axial", "delta_e_kcal_per_mol": 2.84}

CC(C)CNc1cccnc1

{"conformer": "1", "shape": "C1-C2-C4-N5 -62°; C2-C4-N5-C6 -65°; C4-N5-C6-C7 -23°", "delta_e_kcal_per_mol": 0.00}
{"conformer": "2", "shape": "C1-C2-C4-N5 -64°; C2-C4-N5-C6 -176°; C4-N5-C6-C7 -19°", "delta_e_kcal_per_mol": 0.22}
{"conformer": "3", "shape": "C1-C2-C4-N5 173°; C2-C4-N5-C6 -89°; C4-N5-C6-C7 16°", "delta_e_kcal_per_mol": 0.34}
{"conformer": "4", "shape": "C1-C2-C4-N5 -64°; C2-C4-N5-C6 -176°; C4-N5-C6-C7 163°", "delta_e_kcal_per_mol": 0.56}
{"conformer": "5", "shape": "C1-C2-C4-N5 -173°; C2-C4-N5-C6 89°; C4-N5-C6-C7 167°", "delta_e_kcal_per_mol": 0.69}

CC(C)COC(=O)OB(O)N(O)[C@H](CO)c1ncno1

{"conformer": "1", "shape": "C1-C2-C4-O5 -180°; C2-C4-O5-C6 84°; C4-O5-C6-O7 1°; O5-C6-O8-B9 -178°; C6-O8-B9-O10 -1°; hydrogen bond O10-H···O7 1.88 Å; hydrogen bond O15-H···N17 2.14 Å", "delta_e_kcal_per_mol": 0.00}
{"conformer": "2", "shape": "C1-C2-C4-O5 177°; C2-C4-O5-C6 -83°; C4-O5-C6-O7 -2°; O5-C6-O8-B9 -180°; C6-O8-B9-O10 2°; hydrogen bond O10-H···O7 1.82 Å; hydrogen bond O15-H···O10 2.02 Å", "delta_e_kcal_per_mol": 2.14}
{"conformer": "3", "shape": "C1-C2-C4-O5 -62°; C2-C4-O5-C6 179°; C4-O5-C6-O7 0°; O5-C6-O8-B9 150°; C6-O8-B9-O10 133°", "delta_e_kcal_per_mol": 7.40}
{"conformer": "4", "shape": "C1-C2-C4-O5 63°; C2-C4-O5-C6 -103°; C4-O5-C6-O7 179°; O5-C6-O8-B9 -175°; C6-O8-B9-O10 3°; hydrogen bond O10-H···O7 1.87 Å", "delta_e_kcal_per_mol": 9.66}

CC(C)COC(=O)c1nc(C#N)c[nH]1

{"conformer": "1", "shape": "C1-C2-C4-O5 -176°; C2-C4-O5-C6 -179°; C4-O5-C6-O7 0°; O5-C6-C8-N9 -1°", "delta_e_kcal_per_mol": 0.00}
{"conformer": "2", "shape": "C1-C2-C4-O5 62°; C2-C4-O5-C6 -180°; C4-O5-C6-O7 0°; O5-C6-C8-N9 0°", "delta_e_kcal_per_mol": 0.14}
{"conformer": "3", "shape": "C1-C2-C4-O5 -58°; C2-C4-O5-C6 -84°; C4-O5-C6-O7 -2°; O5-C6-C8-N9 -2°", "delta_e_kcal_per_mol": 0.17}
{"conformer": "4", "shape": "C1-C2-C4-O5 61°; C2-C4-O5-C6 105°; C4-O5-C6-O7 2°; O5-C6-C8-N9 1°", "delta_e_kcal_per_mol": 0.69}
{"conformer": "5", "shape": "C1-C2-C4-O5 -59°; C2-C4-O5-C6 -83°; C4-O5-C6-O7 -1°; O5-C6-C8-N9 180°", "delta_e_kcal_per_mol": 2.35}

CC(C)CO/C(C#Cc1nc(OC(F)(F)F)ns1)=N/O

{"conformer": "1", "shape": "C1-C2-C4-O5 176°; C2-C4-O5-C6 -180°; C4-O5-C6-C7 -180°; N10-C11-O12-C13 179°; C11-O12-C13-F14 -61°", "delta_e_kcal_per_mol": 0.00}
{"conformer": "2", "shape": "C1-C2-C4-O5 -176°; C2-C4-O5-C6 -178°; C4-O5-C6-C7 179°; N10-C11-O12-C13 -1°; C11-O12-C13-F14 62°", "delta_e_kcal_per_mol": 0.03}
{"conformer": "3", "shape": "C1-C2-C4-O5 63°; C2-C4-O5-C6 178°; C4-O5-C6-C7 -179°; N10-C11-O12-C13 -180°; C11-O12-C13-F14 -61°", "delta_e_kcal_per_mol": 0.16}
{"conformer": "4", "shape": "C1-C2-C4-O5 -176°; C2-C4-O5-C6 -179°; C4-O5-C6-C7 179°; N10-C11-O12-C13 -179°; C11-O12-C13-F14 -62°", "delta_e_kcal_per_mol": 0.17}
{"conformer": "5", "shape": "C1-C2-C4-O5 175°; C2-C4-O5-C6 180°; C4-O5-C6-C7 180°; N10-C11-O12-C13 1°; C11-O12-C13-F14 -62°", "delta_e_kcal_per_mol": 0.35}

CC(C)CO/C(C#Cc1nc(OC(F)(F)F)ns1)=N\O

{"conformer": "1", "shape": "C1-C2-C4-O5 -58°; C2-C4-O5-C6 -76°; C4-O5-C6-C7 -13°; N10-C11-O12-C13 -179°; C11-O12-C13-F14 61°", "delta_e_kcal_per_mol": 0.00}
{"conformer": "2", "shape": "C1-C2-C4-O5 -59°; C2-C4-O5-C6 -73°; C4-O5-C6-C7 -20°; N10-C11-O12-C13 -179°; C11-O12-C13-F14 -62°", "delta_e_kcal_per_mol": 0.02}
{"conformer": "3", "shape": "C1-C2-C4-O5 -178°; C2-C4-O5-C6 71°; C4-O5-C6-C7 28°; N10-C11-O12-C13 -180°; C11-O12-C13-F14 180°", "delta_e_kcal_per_mol": 0.30}
{"conformer": "4", "shape": "C1-C2-C4-O5 -175°; C2-C4-O5-C6 -175°; C4-O5-C6-C7 -6°; N10-C11-O12-C13 180°; C11-O12-C13-F14 -62°", "delta_e_kcal_per_mol": 0.62}